Distorted molecules, computed positions (Å) and forces (eV/Å, ±0.009). Atoms in the order of the SMILES, hydrogens last

## ClC[C@H]1[C@H]2[C@H](Oc3ccccc3)[C@@H]12

Energy above the relaxed shape: 0.295 eV

Cl1: at (3.558, -1.083, -2.741); force (0.344, -0.371, -0.034)
C2: at (2.420, 0.249, -2.834); force (-0.679, 0.665, 1.613)
C3: at (2.446, 1.076, -1.522); force (1.922, 0.259, -1.389)
C4: at (1.288, 1.886, -1.092); force (-0.280, -0.489, -0.047)
C5: at (0.355, 0.772, -0.761); force (-0.667, 0.655, 0.064)
O6: at (-0.577, 1.152, 0.204); force (-0.276, 0.205, 0.352)
C7: at (-1.207, 0.151, 0.890); force (0.440, -1.259, -0.598)
C8: at (-2.322, 0.509, 1.652); force (0.803, -0.120, 0.034)
C9: at (-2.984, -0.446, 2.391); force (1.016, -1.343, -0.501)
C10: at (-2.557, -1.786, 2.329); force (-1.107, 0.199, -0.109)
C11: at (-1.537, -2.143, 1.474); force (1.215, -1.463, 0.257)
C12: at (-0.785, -1.212, 0.790); force (-1.072, 2.113, 0.139)
C13: at (1.740, 0.676, -0.300); force (0.559, -0.285, -0.075)
H14: at (1.427, -0.164, -2.984); force (0.068, -0.041, -0.154)
H15: at (2.684, 0.886, -3.648); force (0.199, 0.259, -0.609)
H16: at (3.456, 1.581, -1.378); force (-1.342, -0.759, -0.044)
H17: at (1.226, 2.890, -0.759); force (-0.024, 0.511, 0.147)
H18: at (-0.096, 0.169, -1.534); force (0.070, -0.363, -0.116)
H19: at (-2.581, 1.538, 1.740); force (-0.201, 0.567, -0.183)
H20: at (-3.813, -0.189, 2.985); force (-0.807, 0.334, 0.647)
H21: at (-3.119, -2.561, 2.843); force (0.164, 0.185, 0.056)
H22: at (-1.176, -3.190, 1.394); force (-0.626, 0.709, 0.188)
H23: at (0.049, -1.488, 0.183); force (0.287, -0.118, -0.184)
H24: at (2.128, 0.639, 0.687); force (-0.006, -0.048, 0.546)

## CSc1ccc(CC(=O)O)s1

Energy above the relaxed shape: 1.790 eV

C1: at (-0.498, -3.615, -0.964); force (0.004, 0.003, 0.014)
S2: at (0.983, -3.305, 0.027); force (0.059, -0.050, -0.027)
C3: at (0.973, -1.558, 0.056); force (-0.131, -0.181, 0.126)
C4: at (1.747, -0.703, -0.683); force (-0.038, 0.057, 0.087)
C5: at (1.489, 0.661, -0.388); force (-0.028, 0.434, -0.012)
C6: at (0.522, 0.830, 0.566); force (-0.347, -2.930, -0.147)
C7: at (-0.224, 1.875, 1.157); force (4.567, 7.074, -1.266)
C8: at (-1.362, 2.494, 0.511); force (-1.982, -1.249, 0.306)
O9: at (-1.991, 1.875, -0.303); force (-0.490, 0.352, -1.055)
O10: at (-1.792, 3.659, 1.041); force (0.504, 0.015, 0.014)
S11: at (-0.063, -0.683, 1.123); force (0.317, -0.838, -0.315)
H12: at (-0.603, -4.695, -1.032); force (0.003, -0.004, 0.005)
H13: at (-1.375, -3.196, -0.479); force (-0.004, 0.003, -0.003)
H14: at (-0.382, -3.197, -1.960); force (-0.001, 0.013, -0.011)
H15: at (2.469, -1.052, -1.405); force (0.002, 0.038, 0.016)
H16: at (1.992, 1.489, -0.865); force (-0.014, 0.038, -0.027)
H17: at (0.674, 2.930, 0.858); force (-2.163, -2.260, 0.725)
H18: at (-0.121, 2.107, 2.174); force (-0.325, -0.460, 1.652)
H19: at (-2.647, 3.843, 0.634); force (0.072, -0.054, -0.087)

## NC(=O)[C@H](N)CCO

Energy above the relaxed shape: 0.422 eV

N1: at (0.072, -0.131, -2.281); force (0.004, 0.009, -0.030)
C2: at (0.091, -0.746, -1.087); force (0.011, -0.003, 0.037)
O3: at (0.763, -1.741, -0.846); force (0.000, -0.004, -0.008)
C4: at (-0.762, -0.097, -0.004); force (0.069, 0.096, -0.013)
N5: at (-1.798, 0.753, -0.590); force (6.066, 4.172, 2.270)
C6: at (0.111, 0.751, 0.925); force (0.040, -0.033, 0.013)
C7: at (1.378, 0.055, 1.410); force (-0.036, 0.008, 0.035)
O8: at (1.125, -1.233, 1.933); force (0.001, 0.010, -0.010)
H9: at (-0.540, 0.656, -2.406); force (0.013, -0.007, 0.003)
H10: at (0.627, -0.500, -3.031); force (-0.005, 0.003, 0.001)
H11: at (-1.165, -0.928, 0.578); force (-0.029, 0.008, -0.009)
H12: at (-2.508, 0.270, -0.824); force (-6.293, -4.322, -2.233)
H13: at (-2.116, 1.428, 0.092); force (0.142, 0.072, -0.022)
H14: at (-0.503, 1.023, 1.786); force (-0.001, -0.003, -0.006)
H15: at (0.385, 1.673, 0.405); force (-0.001, 0.003, -0.003)
H16: at (2.106, -0.002, 0.597); force (0.014, -0.002, -0.012)
H17: at (1.821, 0.644, 2.212); force (0.002, -0.005, -0.012)
H18: at (1.011, -1.804, 1.162); force (0.003, -0.006, 0.000)